## Computed reaction energies (isolated molecules, 298.15 K, ±0.7 kcal/mol)

{"reaction": "COC(=O)C1CCC(C(C)C)CC1 + O = CC(C)C1CCC(C(=O)O)CC1 + CO", "reaction_enthalpy_kcal_per_mol": 4.7}
{"reaction": "COC(=O)C1CCC(C(C)C)CC1 + ClCl = CC(C)C1CCC(C(=O)OCCl)CC1 + Cl", "reaction_enthalpy_kcal_per_mol": -28.6}
{"reaction": "COC(=O)C1CCC(C(C)C)CC1 + ClCl = COC(=O)C1CCC(Cl)(C(C)C)CC1 + Cl", "reaction_enthalpy_kcal_per_mol": -33.8}
{"reaction": "COC(=O)C1CCC(C(C)C)CC1 + C = CCC + COC(=O)C1CCC(C)CC1", "reaction_enthalpy_kcal_per_mol": 2.3}
{"reaction": "NNc1cncnc1F + O[N+](=O)[O-] = NNc1c(F)ncnc1[N+](=O)[O-] + O", "reaction_enthalpy_kcal_per_mol": -23.2}
{"reaction": "NNc1cncnc1F + O[N+](=O)[O-] = NNc1cnc([N+](=O)[O-])nc1F + O", "reaction_enthalpy_kcal_per_mol": -24.6}
{"reaction": "NNc1cncnc1F + ClCl = NNc1c(F)ncnc1Cl + Cl", "reaction_enthalpy_kcal_per_mol": -28.7}
{"reaction": "NNc1cncnc1F + ClCl = NNc1cnc(Cl)nc1F + Cl", "reaction_enthalpy_kcal_per_mol": -28.8}
{"reaction": "COC(CCl)(CC(N)=O)OC + O = COC(CCl)(CC(=O)O)OC + N", "reaction_enthalpy_kcal_per_mol": 1.4}
{"reaction": "COC(CCl)(CC(N)=O)OC + C = CC(N)=O + COC(C)(CCl)OC", "reaction_enthalpy_kcal_per_mol": 2.1}
{"reaction": "COC(CCl)(CC(N)=O)OC + ClCl = COC(CC(N)=O)(OC)C(Cl)Cl + Cl", "reaction_enthalpy_kcal_per_mol": -24.0}
{"reaction": "COC(CCl)(CC(N)=O)OC + C = CCl + COC(C)(CC(N)=O)OC", "reaction_enthalpy_kcal_per_mol": 2.3}
{"reaction": "CS(=O)(=O)c1cccc(NCC=O)c1 + C = CC=O + CNc1cccc(S(C)(=O)=O)c1", "reaction_enthalpy_kcal_per_mol": 4.0}
{"reaction": "CS(=O)(=O)c1cccc(NCC=O)c1 + NO = CS(=O)(=O)c1cccc(NCC=NO)c1 + O", "reaction_enthalpy_kcal_per_mol": -11.6}
{"reaction": "CS(=O)(=O)c1cccc(NCC=O)c1 + CO = COC(O)CNc1cccc(S(C)(=O)=O)c1", "reaction_enthalpy_kcal_per_mol": -12.8}
{"reaction": "CS(=O)(=O)c1cccc(NCC=O)c1 + O = CS(=O)(=O)c1cccc(NCC(O)O)c1", "reaction_enthalpy_kcal_per_mol": -8.2}
{"reaction": "CC(=O)OC(C)CC(=O)O + CN = CNC(=O)CC(C)OC(C)=O + O", "reaction_enthalpy_kcal_per_mol": -7.5}
{"reaction": "CC(=O)OC(C)CC(=O)O + ClCl = CC(=O)OC(C)C(Cl)C(=O)O + Cl", "reaction_enthalpy_kcal_per_mol": -24.4}
{"reaction": "CC(=O)OC(C)CC(=O)O + ClCl = CC(=O)OC(CCl)CC(=O)O + Cl", "reaction_enthalpy_kcal_per_mol": -27.3}
{"reaction": "CC(=O)OC(C)CC(=O)O + C = CCC(=O)O + CCOC(C)=O", "reaction_enthalpy_kcal_per_mol": 5.3}
{"reaction": "NC(C(=O)NCC(=O)O)c1ccncc1 + O[N+](=O)[O-] = NC(C(=O)NCC(=O)O)c1ccncc1[N+](=O)[O-] + O", "reaction_enthalpy_kcal_per_mol": -27.0}
{"reaction": "NC(C(=O)NCC(=O)O)c1ccncc1 + C = CC(N)c1ccncc1 + O=CNCC(=O)O", "reaction_enthalpy_kcal_per_mol": 8.6}
{"reaction": "NC(C(=O)NCC(=O)O)c1ccncc1 + ClCl = NC(C(=O)NCC(=O)O)c1ccnc(Cl)c1 + Cl", "reaction_enthalpy_kcal_per_mol": -30.2}
{"reaction": "NC(C(=O)NCC(=O)O)c1ccncc1 + CN = CNC(=O)CNC(=O)C(N)c1ccncc1 + O", "reaction_enthalpy_kcal_per_mol": -7.7}